Bonds broken and formed (computed, isolated molecules, 298.15 K, bond dissociation enthalpies in kcal/mol, ±0.5 kcal/mol)

O=CCC=CCC=O + methane (C) -> CC(=O)CC=CCC=O + hydrogen ([H][H])
Broken: C-H in O=CCC=CCC=O 89.2, C-H in methane (C) 104.7
Formed: C-C in CC(=O)CC=CCC=O 84.6, H-H in hydrogen ([H][H]) 104.1
ΔH = 193.9 - 188.7 = 5.2 kcal/mol